**Reaction enthalpies from bond strengths (calculated, isolated molecules, 298.15 K, bond dissociation enthalpies in kJ/mol, machine-learned potential, ±2 kJ/mol)**

C=CN1CCC(C(C)(C)C)CC1 + Br (hydrogen bromide) -> CBr (bromomethane) + C=CN1CCC(C(C)C)CC1: ΔH 25.9 kJ/mol
  broken: C-C in C=CN1CCC(C(C)(C)C)CC1 359.1, Br-H in Br (hydrogen bromide) 364.7
  formed: C-Br in CBr (bromomethane) 293.5, C-H in C=CN1CCC(C(C)C)CC1 404.4

CC(=O)CC(O)C(F)(F)F + N (ammonia) -> CN (methylamine) + O=CCC(O)C(F)(F)F: ΔH 80.2 kJ/mol
  broken: C-C in CC(=O)CC(O)C(F)(F)F 365.0, N-H in N (ammonia) 448.6
  formed: C-N in CN (methylamine) 352.4, C-H in O=CCC(O)C(F)(F)F 381.0

NC(F)C(=O)OCCl + Cl (hydrogen chloride) -> ClCl (chlorine) + COC(=O)C(N)F: ΔH 113.3 kJ/mol
  broken: Cl-C in NC(F)C(=O)OCCl 342.9, Cl-H in Cl (hydrogen chloride) 431.1
  formed: Cl-Cl in ClCl (chlorine) 242.0, C-H in COC(=O)C(N)F 418.7

N#Cc1cccc(CCC(N)=O)c1 + OO (hydrogen peroxide) -> N#Cc1cccc(CO)c1 + NC(=O)CO: ΔH -199.0 kJ/mol
  broken: C-C in N#Cc1cccc(CCC(N)=O)c1 317.6, O-O in OO (hydrogen peroxide) 209.5
  formed: C-O in N#Cc1cccc(CO)c1 340.2, C-O in NC(=O)CO 385.9

O=[N+]([O-])c1cc(O)ccn1 + S (hydrogen sulfide) -> O=[N+]([O-])c1cc(S)ccn1 + O (water): ΔH -10.7 kJ/mol
  broken: C-O in O=[N+]([O-])c1cc(O)ccn1 475.8, S-H in S (hydrogen sulfide) 380.5
  formed: C-S in O=[N+]([O-])c1cc(S)ccn1 370.6, O-H in O (water) 496.4